# Reaction enthalpies from bond strengths, computed (isolated molecules, 298.15 K, bond dissociation enthalpies in kJ/mol, from a machine-learned potential, ±2 kJ/mol)

COC(=O)c1cccnc1Cc1ccccc1 + hydrogen bromide (Br) -> BrCc1ccccc1 + 3-methoxycarbonylpyridine (COC(=O)c1cccnc1)
Broken: C-C in COC(=O)c1cccnc1Cc1ccccc1 362.9, Br-H in hydrogen bromide (Br) 364.7
Formed: C-Br in BrCc1ccccc1 244.8, C-H in 3-methoxycarbonylpyridine (COC(=O)c1cccnc1) 452.5
ΔH = 727.6 - 697.3 = 30.3 kJ/mol

COC(=O)c1cccnc1Cl + hydrogen chloride (Cl) -> COC(=O)Cl + 2-chloropyridine (Clc1ccccn1)
Broken: C-C in COC(=O)c1cccnc1Cl 433.7, Cl-H in hydrogen chloride (Cl) 431.1
Formed: C-Cl in COC(=O)Cl 359.7, C-H in 2-chloropyridine (Clc1ccccn1) 479.0
ΔH = 864.8 - 838.7 = 26.1 kJ/mol

COC(=O)c1cccnc1F + methane (C) -> Cc1cccnc1F + methyl formate (COC=O)
Broken: C-C in COC(=O)c1cccnc1F 442.9, C-H in methane (C) 438.0
Formed: C-C in Cc1cccnc1F 444.9, C-H in methyl formate (COC=O) 415.9
ΔH = 880.9 - 860.8 = 20.1 kJ/mol

COC(=O)c1cccnc1NC(C)=O + hydrogen bromide (Br) -> CC(=O)Nc1ncccc1Br + methyl formate (COC=O)
Broken: C-C in COC(=O)c1cccnc1NC(C)=O 445.1, Br-H in hydrogen bromide (Br) 364.7
Formed: C-Br in CC(=O)Nc1ncccc1Br 331.6, C-H in methyl formate (COC=O) 415.9
ΔH = 809.8 - 747.5 = 62.3 kJ/mol